Calculated isomers (isolated molecules, 298.15 K)

**C13H22N2O3 (±0.012 eV)**

isomer	relative enthalpy (eV)
O=C(O[C@H]1CCNC1)[C@H]1C[C@H]2CNCC[C@@H]2CO1	0.000
O=C(O[C@H]1CCNC1)[C@H]1C[C@H]2CNCC[C@H]2CO1	0.150
O=C(O[C@H]1CCNC1)[C@H]1C[C@@H]2CNCC[C@H]2CO1	0.269
O=C(O[C@H]1CCNC1)[C@@H]1C[C@H]2CNCC[C@H]2CO1	0.334

**C6H12S (±0.014 eV)**

isomer	relative enthalpy (eV)
mercaptocyclohexane (SC1CCCCC1)	0.000
C[C@H]1CCC[C@@H]1S	0.173
C[C@H]1CC[C@H](S)C1	0.205
methylthiocyclopentane (CSC1CCCC1)	0.360
CC(C)(C)[C@H]1CS1	0.615
C=CCC(C)(C)S	0.740
C=CC(C)(C)CS	0.775
C=CCC[C@H](C)S	0.838
C=C[C@H](C)CCS	0.854
CC[C@H]1CC[C@@H]1S	0.948
C=C[C@H](C)CSC	0.955
CC(C)[C@H]1C[C@@H]1S	1.037

**C9H17N5O (±0.011 eV)**

isomer	relative enthalpy (eV)
CO[C@H]1CCN[C@@H]([C@@H](C)n2ncnn2)C1	0.000
CO[C@H]1CCN[C@H]([C@@H](C)n2ncnn2)C1	0.009
CO[C@H]1CCN[C@@H]([C@H](C)n2ncnn2)C1	0.016
CO[C@H]1CCN[C@H]([C@H](C)n2ncnn2)C1	0.038

**C12H16N2OSi (±0.03 eV)**

isomer	relative enthalpy (eV)
CC(=O)c1n[nH]c2cccc([Si](C)(C)C)c12	0.000
C[Si](C)(C)c1cn[nH]c1Oc1ccccc1	0.589
C#CC[Si@](C)(C/C=C\OC)c1ccncn1	3.024

**C11H11FN2 (±0.01 eV)**

isomer	relative enthalpy (eV)
C/N=C(/CC#N)Cc1ccc(F)cc1	0.000
C/N=C(\CC#N)Cc1ccc(F)cc1	0.023

**C8H11ClO (±0.009 eV)**

isomer	relative enthalpy (eV)
C=C/C=C(\Cl)C(=O)C(C)C	0.000
C=C/C=C(/Cl)C(=O)C(C)C	0.105